# Conformers, computed (isolated molecules, atoms numbered as in the SMILES, hydrogens last, ±0.1 kcal/mol)

## C#C/C=C/OCC(=C)c1ccco1

{"conformer": "1", "shape": "C3-C4-O5-C6 0°; C4-O5-C6-C7 -179°; O5-C6-C7-C8 -117°; C6-C7-C9-C10 -3°", "energy_above_the_lowest_kcal_per_mol": 0.00}
{"conformer": "2", "shape": "C3-C4-O5-C6 0°; C4-O5-C6-C7 -180°; O5-C6-C7-C8 0°; C6-C7-C9-C10 0°", "energy_above_the_lowest_kcal_per_mol": 0.28}
{"conformer": "3", "shape": "C3-C4-O5-C6 -1°; C4-O5-C6-C7 75°; O5-C6-C7-C8 -133°; C6-C7-C9-C10 -2°", "energy_above_the_lowest_kcal_per_mol": 0.38}
{"conformer": "4", "shape": "C3-C4-O5-C6 6°; C4-O5-C6-C7 -81°; O5-C6-C7-C8 -9°; C6-C7-C9-C10 -2°", "energy_above_the_lowest_kcal_per_mol": 0.59}

## C#C/C=C\OCC(=C)c1ccco1

{"conformer": "1", "shape": "C3-C4-O5-C6 -168°; C4-O5-C6-C7 63°; O5-C6-C7-C8 -129°; C6-C7-C9-C10 -7°", "energy_above_the_lowest_kcal_per_mol": 0.00}
{"conformer": "2", "shape": "C3-C4-O5-C6 -165°; C4-O5-C6-C7 63°; O5-C6-C7-C8 -128°; C6-C7-C9-C10 -7°", "energy_above_the_lowest_kcal_per_mol": 0.00}
{"conformer": "3", "shape": "C3-C4-O5-C6 3°; C4-O5-C6-C7 -82°; O5-C6-C7-C8 -9°; C6-C7-C9-C10 -3°", "energy_above_the_lowest_kcal_per_mol": 1.01}
{"conformer": "4", "shape": "C3-C4-O5-C6 0°; C4-O5-C6-C7 178°; O5-C6-C7-C8 116°; C6-C7-C9-C10 2°", "energy_above_the_lowest_kcal_per_mol": 1.22}
{"conformer": "5", "shape": "C3-C4-O5-C6 176°; C4-O5-C6-C7 -175°; O5-C6-C7-C8 -120°; C6-C7-C9-C10 -6°", "energy_above_the_lowest_kcal_per_mol": 1.43}

## C#C/C=C/OCC(=C)c1cccs1

{"conformer": "1", "shape": "C3-C4-O5-C6 0°; C4-O5-C6-C7 177°; O5-C6-C7-C8 114°; C6-C7-C9-C10 3°", "energy_above_the_lowest_kcal_per_mol": 0.00}
{"conformer": "2", "shape": "C3-C4-O5-C6 0°; C4-O5-C6-C7 -72°; O5-C6-C7-C8 135°; C6-C7-C9-C10 -9°", "energy_above_the_lowest_kcal_per_mol": 0.45}
{"conformer": "3", "shape": "C3-C4-O5-C6 0°; C4-O5-C6-C7 -179°; O5-C6-C7-C8 3°; C6-C7-C9-C10 -149°", "energy_above_the_lowest_kcal_per_mol": 0.83}
{"conformer": "4", "shape": "C3-C4-O5-C6 -2°; C4-O5-C6-C7 -175°; O5-C6-C7-C8 -119°; C6-C7-C9-C10 -153°", "energy_above_the_lowest_kcal_per_mol": 1.08}
{"conformer": "5", "shape": "C3-C4-O5-C6 6°; C4-O5-C6-C7 -81°; O5-C6-C7-C8 -9°; C6-C7-C9-C10 147°", "energy_above_the_lowest_kcal_per_mol": 1.12}

## C#CCC(=C)CO/C=C/C(C)C

{"conformer": "1", "shape": "C2-C3-C4-C5 -120°; C3-C4-C6-O7 56°; C4-C6-O7-C8 -177°; C6-O7-C8-C9 -1°; C8-C9-C10-C11 121°", "energy_above_the_lowest_kcal_per_mol": 0.00}
{"conformer": "2", "shape": "C2-C3-C4-C5 120°; C3-C4-C6-O7 -43°; C4-C6-O7-C8 -74°; C6-O7-C8-C9 0°; C8-C9-C10-C11 -120°", "energy_above_the_lowest_kcal_per_mol": 0.58}
{"conformer": "3", "shape": "C2-C3-C4-C5 2°; C3-C4-C6-O7 -51°; C4-C6-O7-C8 -66°; C6-O7-C8-C9 157°; C8-C9-C10-C11 -115°", "energy_above_the_lowest_kcal_per_mol": 0.89}
{"conformer": "4", "shape": "C2-C3-C4-C5 -3°; C3-C4-C6-O7 174°; C4-C6-O7-C8 -82°; C6-O7-C8-C9 7°; C8-C9-C10-C11 -119°", "energy_above_the_lowest_kcal_per_mol": 1.08}
{"conformer": "5", "shape": "C2-C3-C4-C5 -124°; C3-C4-C6-O7 174°; C4-C6-O7-C8 -81°; C6-O7-C8-C9 5°; C8-C9-C10-C11 -119°", "energy_above_the_lowest_kcal_per_mol": 1.21}

## C#CCC(=C)CO/C=C\C(C)C

{"conformer": "1", "shape": "C2-C3-C4-C5 -121°; C3-C4-C6-O7 55°; C4-C6-O7-C8 -169°; C6-O7-C8-C9 -163°; C8-C9-C10-C11 -113°", "energy_above_the_lowest_kcal_per_mol": 0.00}
{"conformer": "2", "shape": "C2-C3-C4-C5 1°; C3-C4-C6-O7 -54°; C4-C6-O7-C8 178°; C6-O7-C8-C9 -165°; C8-C9-C10-C11 -125°", "energy_above_the_lowest_kcal_per_mol": 0.04}
{"conformer": "3", "shape": "C2-C3-C4-C5 -1°; C3-C4-C6-O7 179°; C4-C6-O7-C8 -79°; C6-O7-C8-C9 171°; C8-C9-C10-C11 -121°", "energy_above_the_lowest_kcal_per_mol": 0.08}
{"conformer": "4", "shape": "C2-C3-C4-C5 -122°; C3-C4-C6-O7 54°; C4-C6-O7-C8 -177°; C6-O7-C8-C9 168°; C8-C9-C10-C11 -120°", "energy_above_the_lowest_kcal_per_mol": 0.13}
{"conformer": "5", "shape": "C2-C3-C4-C5 123°; C3-C4-C6-O7 -177°; C4-C6-O7-C8 -175°; C6-O7-C8-C9 -169°; C8-C9-C10-C11 -123°", "energy_above_the_lowest_kcal_per_mol": 0.68}

## C#CCC(=C)CO/C=C/Cl

{"conformer": "1", "shape": "C2-C3-C4-C5 -122°; C3-C4-C6-O7 56°; C4-C6-O7-C8 -177°; C6-O7-C8-C9 -1°", "energy_above_the_lowest_kcal_per_mol": 0.00}
{"conformer": "2", "shape": "C2-C3-C4-C5 2°; C3-C4-C6-O7 -42°; C4-C6-O7-C8 -73°; C6-O7-C8-C9 2°", "energy_above_the_lowest_kcal_per_mol": 0.14}
{"conformer": "3", "shape": "C2-C3-C4-C5 -123°; C3-C4-C6-O7 178°; C4-C6-O7-C8 179°; C6-O7-C8-C9 0°", "energy_above_the_lowest_kcal_per_mol": 0.60}
{"conformer": "4", "shape": "C2-C3-C4-C5 0°; C3-C4-C6-O7 -180°; C4-C6-O7-C8 179°; C6-O7-C8-C9 0°", "energy_above_the_lowest_kcal_per_mol": 0.83}